Bond lengths and angles, computed (isolated molecules, atoms numbered as in the SMILES, hydrogens last)

**C1CC[C@@H]2[C@@H](C1)CCCO[C@H]1SCSC[C@H]21**

| bond | length (Å) |
| --- | --- |
| C1-C2 | 1.523 |
| C2-C3 | 1.527 |
| C3-C4 | 1.532 |
| C4-C5 | 1.540 |
| C5-C6 | 1.530 |
| C5-C7 | 1.530 |
| C7-C8 | 1.536 |
| C8-C9 | 1.520 |
| C9-O10 | 1.428 |
| O10-C11 | 1.399 |
| C11-S12 | 1.840 |
| S12-C13 | 1.803 |
| C13-S14 | 1.797 |
| S14-C15 | 1.805 |
| C15-C16 | 1.533 |
| C6-C1 | 1.525 |
| C16-C11 | 1.536 |
| C16-C4 | 1.543 |

| angle | value (degrees) |
| --- | --- |
| C2-C1-C6 | 111.3 |
| C1-C2-C3 | 111.7 |
| C2-C3-C4 | 110.8 |
| C3-C4-C5 | 108.5 |
| C3-C4-C16 | 114.3 |
| C5-C4-C16 | 116.1 |
| C4-C5-C6 | 108.4 |
| C4-C5-C7 | 115.8 |
| C6-C5-C7 | 110.2 |
| C5-C6-C1 | 111.2 |
| C5-C7-C8 | 117.5 |
| C7-C8-C9 | 115.7 |
| C8-C9-O10 | 116.6 |
| C9-O10-C11 | 119.1 |

**C1CC[C@@H]2[C@@H](C1)CCN2C[C@H]1CC[C@@]23CC[C@@H]2CS[C@H]13**

| bond | length (Å) |
| --- | --- |
| C1-C2 | 1.530 |
| C2-C3 | 1.532 |
| C3-C4 | 1.515 |
| C4-C5 | 1.519 |
| C5-C6 | 1.516 |
| C5-C7 | 1.527 |
| C7-C8 | 1.545 |
| C8-N9 | 1.473 |
| N9-C10 | 1.445 |
| C10-C11 | 1.517 |
| C11-C12 | 1.562 |
| C12-C13 | 1.555 |
| C13-C14 | 1.518 |
| C14-C15 | 1.555 |
| C15-C16 | 1.545 |
| C16-C17 | 1.544 |
| C17-C18 | 1.535 |
| C18-S19 | 1.833 |
| S19-C20 | 1.803 |
| C6-C1 | 1.531 |
| C20-C11 | 1.521 |
| N9-C4 | 1.454 |
| C17-C14 | 1.552 |
| C20-C14 | 1.520 |

| angle | value (degrees) |
| --- | --- |
| C2-C1-C6 | 112.1 |
| C1-C2-C3 | 112.5 |
| C2-C3-C4 | 108.4 |
| C3-C4-C5 | 110.9 |
| C3-C4-N9 | 116.9 |
| C5-C4-N9 | 101.7 |
| C4-C5-C6 | 111.3 |
| C4-C5-C7 | 102.0 |
| C6-C5-C7 | 119.3 |
| C5-C6-C1 | 108.8 |
| C5-C7-C8 | 103.7 |
| C7-C8-N9 | 105.7 |
| C8-N9-C10 | 113.3 |
| C8-N9-C4 | 105.2 |

**C1CC[C@@H]2[C@@H](C1)CCS[C@@H]1CCCC[C@@H]21**

| bond | length (Å) |
| --- | --- |
| C1-C2 | 1.521 |
| C2-C3 | 1.521 |
| C3-C4 | 1.536 |
| C4-C5 | 1.541 |
| C5-C6 | 1.534 |
| C5-C7 | 1.532 |
| C7-C8 | 1.521 |
| C8-S9 | 1.808 |
| S9-C10 | 1.816 |
| C10-C11 | 1.533 |
| C11-C12 | 1.522 |
| C12-C13 | 1.520 |
| C13-C14 | 1.521 |
| C14-C15 | 1.538 |
| C6-C1 | 1.521 |
| C15-C10 | 1.538 |
| C15-C4 | 1.551 |

| angle | value (degrees) |
| --- | --- |
| C2-C1-C6 | 110.4 |
| C1-C2-C3 | 110.2 |
| C2-C3-C4 | 112.9 |
| C3-C4-C5 | 108.8 |
| C3-C4-C15 | 107.7 |
| C5-C4-C15 | 120.0 |
| C4-C5-C6 | 109.4 |
| C4-C5-C7 | 113.1 |
| C6-C5-C7 | 108.9 |
| C5-C6-C1 | 113.6 |
| C5-C7-C8 | 114.1 |
| C7-C8-S9 | 113.8 |
| C8-S9-C10 | 101.5 |
| S9-C10-C11 | 105.5 |

**C1CC[C@@H]2[C@@H](C1)CCS[C@H]1CCCC[C@H]21**

| bond | length (Å) |
| --- | --- |
| C1-C2 | 1.524 |
| C2-C3 | 1.528 |
| C3-C4 | 1.531 |
| C4-C5 | 1.537 |
| C5-C6 | 1.527 |
| C5-C7 | 1.523 |
| C7-C8 | 1.548 |
| C8-S9 | 1.809 |
| S9-C10 | 1.830 |
| C10-C11 | 1.532 |
| C11-C12 | 1.523 |
| C12-C13 | 1.521 |
| C13-C14 | 1.522 |
| C14-C15 | 1.536 |
| C6-C1 | 1.526 |
| C15-C10 | 1.534 |
| C15-C4 | 1.540 |

| angle | value (degrees) |
| --- | --- |
| C2-C1-C6 | 111.5 |
| C1-C2-C3 | 112.1 |
| C2-C3-C4 | 110.5 |
| C3-C4-C5 | 108.1 |
| C3-C4-C15 | 115.1 |
| C5-C4-C15 | 116.0 |
| C4-C5-C6 | 108.9 |
| C4-C5-C7 | 113.9 |
| C6-C5-C7 | 112.2 |
| C5-C6-C1 | 110.5 |
| C5-C7-C8 | 115.1 |
| C7-C8-S9 | 116.0 |
| C8-S9-C10 | 101.1 |
| S9-C10-C11 | 108.4 |